## Calculated proton affinities (gas phase, 298.15 K, ±0.6 kcal/mol)

### ClC1COOC1

ion formed     atom  proton affinity (kcal/mol)
ClC1CO[OH+]C1  O     176.7

### c1cc(COc2ccncc2OCc2nnno2)ccn1

ion formed                           atom  proton affinity (kcal/mol)
c1cc(OCc2cc[nH+]cc2)c(OCc2nnno2)cn1  N     229.3
c1cc(COc2cc[nH+]cc2OCc2nnno2)ccn1    N     227.1
c1cc(COc2ccncc2OCc2[nH+]nno2)ccn1    N     205.9
c1cc(COc2ccncc2OCc2n[nH+]no2)ccn1    N     195.0
c1cc(COc2ccncc2[OH+]Cc2nnno2)ccn1    O     184.3

### CC(=O)c1ccc2ccc(C3CC3)cc2n1

ion formed                       atom  proton affinity (kcal/mol)
CC(=O)c1ccc2ccc(C3CC3)cc2[nH+]1  N     231.3
CC(=[OH+])c1ccc2ccc(C3CC3)cc2n1  O     214.6

### C=CCC1CN1C1CCC1

ion formed           atom  proton affinity (kcal/mol)
C=CCC1C[NH+]1C1CCC1  N     232.4